## Calculated reaction enthalpies from bond strengths (gas phase, 298.15 K, bond dissociation enthalpies in kcal/mol, ±0.5 kcal/mol)

O=C(C(F)F)C1CC1 + chlorine, ClCl → hydrogen chloride, Cl + O=C(C(F)F)C1(Cl)CC1
Broken: H-C in O=C(C(F)F)C1CC1 104.9, Cl-Cl in chlorine, ClCl 57.8
Formed: H-Cl in hydrogen chloride, Cl 103.0, C-Cl in O=C(C(F)F)C1(Cl)CC1 83.3
ΔH = 162.7 - 186.3 = -23.6 kcal/mol

O=C(C1CC1)C1CO1 + hydrogen sulfide, S → mercaptocyclopropane, SC1CC1 + formyloxirane, O=CC1CO1
Broken: C-C in O=C(C1CC1)C1CO1 98.0, S-H in hydrogen sulfide, S 90.9
Formed: C-S in mercaptocyclopropane, SC1CC1 83.5, C-H in formyloxirane, O=CC1CO1 91.2
ΔH = 188.9 - 174.7 = 14.2 kcal/mol